# Computed conformers (isolated molecules, atoms numbered as in the SMILES, hydrogens last, from a machine-learned potential, ±0.4 kJ/mol)

## OC(CF)CF

conformer  shape                                                  relative energy (kJ/mol)
1          H7-O1-C2-C3 -78°; O1-C2-C3-F4 -175°; O1-C2-C5-F6 -57°  0.0
2          H7-O1-C2-C3 -172°; O1-C2-C3-F4 72°; O1-C2-C5-F6 60°    3.3
3          H7-O1-C2-C3 -179°; O1-C2-C3-F4 -73°; O1-C2-C5-F6 58°   7.4
4          H7-O1-C2-C3 -65°; O1-C2-C3-F4 58°; O1-C2-C5-F6 -58°    8.1
5          H7-O1-C2-C3 -74°; O1-C2-C3-F4 -67°; O1-C2-C5-F6 -72°   14.6

## O[C@@H](CF)CS

conformer  shape                                                                    relative energy (kJ/mol)
1          H7-O1-C2-C3 -77°; O1-C2-C3-F4 179°; O1-C2-C5-S6 -56°; C2-C5-S6-H13 -77°  0.0
2          H7-O1-C2-C3 -170°; O1-C2-C3-F4 -176°; O1-C2-C5-S6 58°; C2-C5-S6-H13 69°  0.1
3          H7-O1-C2-C3 50°; O1-C2-C3-F4 -60°; O1-C2-C5-S6 -64°; C2-C5-S6-H13 57°    1.5
4          H7-O1-C2-C3 -168°; O1-C2-C3-F4 72°; O1-C2-C5-S6 56°; C2-C5-S6-H13 67°    3.2
5          H7-O1-C2-C3 52°; O1-C2-C3-F4 -58°; O1-C2-C5-S6 171°; C2-C5-S6-H13 80°    4.6

## O[C@@H](CS)CC(F)(F)F

conformer  shape                                                                                      relative energy (kJ/mol)
1          H10-O1-C2-C3 50°; O1-C2-C3-S4 -56°; C2-C3-S4-H14 -69°; O1-C2-C5-C6 172°; C2-C5-C6-F7 71°   0.0
2          H10-O1-C2-C3 -52°; O1-C2-C3-S4 59°; C2-C3-S4-H14 79°; O1-C2-C5-C6 175°; C2-C5-C6-F7 -169°  0.3
3          H10-O1-C2-C3 -180°; O1-C2-C3-S4 66°; C2-C3-S4-H14 -58°; O1-C2-C5-C6 76°; C2-C5-C6-F7 -56°  1.1
4          H10-O1-C2-C3 176°; O1-C2-C3-S4 -64°; C2-C3-S4-H14 56°; O1-C2-C5-C6 76°; C2-C5-C6-F7 63°    2.7
5          H10-O1-C2-C3 68°; O1-C2-C3-S4 -58°; C2-C3-S4-H14 81°; O1-C2-C5-C6 73°; C2-C5-C6-F7 54°     5.4